Proton affinities of C=Cc1ccc(OC)o1 (calculated, gas phase, 298.15 K, ±0.02 eV)

| ion formed | atom | proton affinity (eV) |
| --- | --- | --- |
| C=Cc1ccc([OH+]C)o1 | O | 7.767 |